Geometry (computed, gas phase, Å, at the energy minimum):

CN[C@@H]1C[C@@H]2[C@@H]1OCN2[C@H](N)SC, C8H17N3OS

Rotational constants (GHz): 1.153, 0.448, 0.365

30
CN[C@@H]1C[C@@H]2[C@@H]1OCN2[C@H](N)SC
N -2.90 -0.36 -2.04
H -3.90 -0.34 -1.89
H -1.05 2.49 -1.21
H -1.10 -2.29 -1.49
H -2.70 2.57 -1.89
H 2.28 -2.08 1.66
N 1.94 -1.17 1.90
C 0.09 -0.13 0.07
C 2.65 -0.67 3.07
C 1.32 -0.72 -0.50
H 0.70 1.23 1.76
H -0.27 -0.80 0.86
N -0.78 -0.19 -1.09
H -2.28 3.55 -0.47
H -2.65 0.38 -2.68
H 1.69 -0.06 -1.30
S -2.63 1.31 0.18
C -0.36 -1.52 -1.68
H 2.57 -1.40 3.88
H 3.13 0.02 0.59
C -2.20 -0.18 -0.79
H -0.22 -1.40 -2.76
C 1.03 0.89 0.78
O 0.89 -1.94 -1.08
C -2.11 2.60 -0.97
C 2.09 -0.29 0.76
H -2.49 -1.00 -0.12
H 3.71 -0.47 2.88
H 1.34 1.72 0.16
H 2.19 0.25 3.41

CN[C@@H]1C[C@@H]2[C@H]1OCN2[C@H](N)SC, C8H17N3OS

Rotational constants (GHz): 1.884, 0.358, 0.338

30
CN[C@@H]1C[C@@H]2[C@H]1OCN2[C@H](N)SC
C 1.61 0.74 0.47
H -3.65 -0.19 0.55
H 3.31 -2.88 2.69
O -0.22 -1.48 -0.67
C 1.88 -0.78 0.51
N -2.66 -0.29 0.40
H 3.40 -0.68 1.84
C 0.36 -1.05 0.55
H 3.39 -2.97 0.91
H 1.87 1.23 -0.47
H -0.38 0.87 1.52
H -1.30 2.83 -2.33
H -1.15 -0.47 -2.20
C 2.80 -2.62 1.77
N -0.71 0.79 -0.57
C -0.37 -0.30 -1.46
H 2.05 1.28 1.30
C -2.12 0.89 -0.24
H 0.57 -0.07 -1.96
N 2.53 -1.19 1.74
H 1.85 -3.16 1.75
C -2.35 2.95 -2.08
H 0.01 -1.69 1.36
H 2.36 -1.19 -0.39
H -2.49 -1.11 -0.17
H -2.21 1.73 0.46
H -2.89 3.36 -2.93
S -3.10 1.35 -1.72
H -2.46 3.62 -1.23
C 0.09 0.48 0.62

CN[C@@H]1C[C@H]2[C@@H]1OCN2[C@@H](N)SC, C8H17N3OS

Rotational constants (GHz): 1.591, 0.386, 0.365

30
CN[C@@H]1C[C@H]2[C@@H]1OCN2[C@@H](N)SC
C -1.62 -0.13 1.46
H -1.44 1.65 3.45
H -3.12 1.11 3.32
N 0.84 -0.25 -0.58
H 1.97 -1.83 -1.25
H 0.10 -1.02 2.60
C -2.34 1.71 2.83
C 1.31 -1.08 -1.69
O -1.39 0.23 -1.01
C -0.12 -0.37 1.76
H 4.36 0.97 -2.31
H -0.07 1.58 -0.19
H 0.17 1.22 -1.94
N 0.24 -1.76 -2.39
H 0.37 -2.07 0.37
H -2.81 1.39 0.87
H 3.27 0.95 -0.91
H 0.60 -2.27 -3.19
S 2.33 -0.11 -2.85
H 4.18 -0.51 -1.36
C -0.07 0.81 -0.96
H -0.47 -1.11 -2.70
N -2.03 1.26 1.49
C -1.42 -0.72 0.04
H -2.09 -1.53 -0.25
H -2.27 -0.77 2.07
H -2.67 2.75 2.81
C 3.66 0.37 -1.74
C 0.06 -1.03 0.38
H 0.45 0.56 1.87

N#Cc1ccc(CN(C=O)Cc2cccs2)cc1, C14H12N2OS

Rotational constants (GHz): 0.498, 0.346, 0.239

30
N#Cc1ccc(CN(C=O)Cc2cccs2)cc1
C 1.67 -1.16 0.41
O 1.73 3.36 0.54
S 1.14 -2.64 1.10
H 2.38 -0.45 2.29
C -1.86 1.32 -1.41
H 0.02 -4.15 -0.44
H 3.28 2.06 0.33
H -3.06 -1.51 0.04
H 3.35 0.06 0.92
N 1.65 1.17 1.20
C 0.49 -3.19 -0.38
H -1.41 -0.85 1.76
C -0.94 1.69 -0.44
C -0.76 0.91 0.70
N -4.30 -0.56 -3.07
H 0.34 -2.42 -2.39
H -1.99 1.93 -2.30
C -2.47 -0.61 -0.09
C 1.35 -1.11 -0.92
C -3.55 -0.24 -2.25
H -0.34 2.58 -0.56
C 2.25 2.26 0.66
C 0.67 -2.27 -1.37
C 0.29 1.28 1.72
C 2.33 -0.11 1.25
H 0.21 0.64 2.59
H 0.16 2.32 2.03
C -2.62 0.16 -1.24
H 1.57 -0.25 -1.54
C -1.55 -0.23 0.88

CCC(=O)N=[N+]=[N-], C3H5N3O

Rotational constants (GHz): 9.824, 1.471, 1.299

12
CCC(=O)N=[N+]=[N-]
H -2.00 0.94 0.40
H -1.76 0.52 -1.29
H -0.61 -1.05 1.09
O 0.67 1.41 -0.27
H -0.38 -1.48 -0.58
H -2.69 -0.56 -0.23
N 3.82 0.79 0.33
N 2.86 0.22 0.34
N 1.83 -0.50 0.38
C -0.56 -0.64 0.09
C 0.66 0.24 0.03
C -1.83 0.11 -0.28

CC(C)(C)/C(=N/c1ccn[nH]1)C1CCCCC1, C14H23N3

Rotational constants (GHz): 0.526, 0.431, 0.291

40
CC(C)(C)/C(=N/c1ccn[nH]1)C1CCCCC1
H 2.63 1.37 -2.29
H -1.99 -2.78 2.78
C 0.13 3.05 2.80
C 0.35 2.21 0.77
H 2.68 -1.06 -1.52
C -0.33 -0.24 -3.05
H -0.47 -1.43 -0.65
C 1.74 1.13 -2.87
H -1.26 3.39 0.09
C -1.48 -1.92 2.34
N -0.83 3.62 2.08
C -0.11 -2.34 1.82
H 1.58 -1.49 0.76
H -3.29 -0.99 1.62
C -0.26 -0.59 0.02
H -1.35 -1.18 3.13
C -1.61 -0.14 0.58
H 1.24 -2.08 -1.67
H -2.22 0.28 -0.23
H 2.05 0.78 -3.86
N -0.66 3.10 0.84
H -0.23 -3.15 1.09
N 0.71 1.67 -0.46
C 0.61 -1.17 1.15
C -2.33 -1.32 1.23
C 0.92 0.03 -2.20
H 0.50 -2.74 2.63
H 1.77 1.58 2.34
H -2.54 -2.08 0.47
H -1.48 0.65 1.32
H -0.94 0.66 -3.13
H 1.16 2.04 -2.98
C 0.91 2.16 2.03
H -0.94 -1.04 -2.63
H -0.02 -0.54 -4.05
C 1.78 -1.24 -2.11
H 0.23 3.29 3.84
H 2.08 -1.53 -3.12
H 0.79 -0.39 1.89
C 0.47 0.46 -0.80